Tautomeric equilibria, calculated (isolated molecules, 298.15 K, machine-learned potential, ±2 kJ/mol)

{"tautomer_a": "CC(=O)OC(C=C(O)O)CC1CC1", "tautomer_b": "CC(=O)OC(CC(=O)O)CC1CC1", "delta_h_a_to_b_kj_per_mol": -101, "delta_g_a_to_b_kj_per_mol": -102}
{"tautomer_a": "C=C(O)OC(C=C(O)O)CC1CC1", "tautomer_b": "CC(=O)OC(CC(=O)O)CC1CC1", "delta_h_a_to_b_kj_per_mol": -213, "delta_g_a_to_b_kj_per_mol": -219}
{"tautomer_a": "C=C(O)OC(CC(=O)O)CC1CC1", "tautomer_b": "CC(=O)OC(CC(=O)O)CC1CC1", "delta_h_a_to_b_kj_per_mol": -118, "delta_g_a_to_b_kj_per_mol": -123}